**Isomers (computed, gas phase, 298.15 K)**

C10H9F3O2 (±3 kJ/mol):

| isomer | relative enthalpy (kJ/mol) |
| --- | --- |
| COC(=O)Cc1ccc(C(F)(F)F)cc1 | 0.0 |
| O=C(Cc1ccccc1)OCC(F)(F)F | 2.9 |
| O=C(CC(F)F)OCc1ccc(F)cc1 | 42.0 |
| O=C(CC(F)(F)F)OCc1ccccc1 | 0.6 |

C16H24N3O3PS (±1.4 kJ/mol):

| isomer | relative enthalpy (kJ/mol) |
| --- | --- |
| CSc1cc(P(C)C)c(NC(=O)C[C@@H](C)NC(C)=O)cc1/C=N\O | 4.6 |
| CSc1cc(P(C)C)c(NC(=O)C[C@@H](C)NC(C)=O)cc1/C=N/O | 0.0 |

C11H14N2O2S (±3 kJ/mol):

| isomer | relative enthalpy (kJ/mol) |
| --- | --- |
| CC(C)c1cccc(S(=O)(=O)NCC#N)c1 | 150.3 |
| CC(C)CNS(=O)(=O)c1cccc(C#N)c1 | 139.9 |
| C#CCNS(=O)(=O)c1cccc(N(C)C)c1 | 349.1 |
| C#Cc1cccc(S(=O)(=O)NCN(C)C)c1 | 336.1 |
| CSCC(=O)Nc1cccc(NC(C)=O)c1 | 0.0 |